# Conformers (computed, gas phase, atoms numbered as in the SMILES, hydrogens last, machine-learned potential, ±0.4 kJ/mol)

## COC(O)(CSC)OC

conformer: shape | energy above the lowest (kJ/mol)
- 1: C1-O2-C3-O4 -42°; O2-C3-O4-H13 163°; O2-C3-C5-S6 -168°; C3-C5-S6-C7 -80°; O2-C3-O8-C9 61° | 0.00
- 2: C1-O2-C3-O4 54°; O2-C3-O4-H13 78°; O2-C3-C5-S6 -75°; C3-C5-S6-C7 81°; O2-C3-O8-C9 -56° | 3.08
- 3: C1-O2-C3-O4 55°; O2-C3-O4-H13 179°; O2-C3-C5-S6 175°; C3-C5-S6-C7 154°; O2-C3-O8-C9 -61° | 6.98
- 4: C1-O2-C3-O4 54°; O2-C3-O4-H13 67°; O2-C3-C5-S6 -79°; C3-C5-S6-C7 -98°; O2-C3-O8-C9 -56° | 10.51

## COC(O)(Cc1ccc(Cl)cc1)OC

- 1: C1-O2-C3-O4 53°; O2-C3-O4-H18 -113°; O2-C3-C5-C6 174°; C3-C5-C6-C7 -108°; O2-C3-O13-C14 -54° | 0.00
- 2: C1-O2-C3-O4 -44°; O2-C3-O4-H18 172°; O2-C3-C5-C6 -174°; C3-C5-C6-C7 -80°; O2-C3-O13-C14 58° | 1.49
- 3: C1-O2-C3-O4 -178°; O2-C3-O4-H18 -171°; O2-C3-C5-C6 167°; C3-C5-C6-C7 81°; O2-C3-O13-C14 -59° | 2.95
- 4: C1-O2-C3-O4 169°; O2-C3-O4-H18 -10°; O2-C3-C5-C6 67°; C3-C5-C6-C7 69°; O2-C3-O13-C14 62° | 5.39
- 5: C1-O2-C3-O4 -63°; O2-C3-O4-H18 -73°; O2-C3-C5-C6 165°; C3-C5-C6-C7 -114°; O2-C3-O13-C14 -57° | 7.25

## COC(S)(CBr)OC

- 1: C1-O2-C3-S4 -70°; O2-C3-S4-H12 -178°; O2-C3-C5-Br6 55°; O2-C3-O7-C8 47° | 0.00
- 2: C1-O2-C3-S4 -177°; O2-C3-S4-H12 49°; O2-C3-C5-Br6 -52°; O2-C3-O7-C8 55° | 0.39
- 3: C1-O2-C3-S4 -65°; O2-C3-S4-H12 171°; O2-C3-C5-Br6 175°; O2-C3-O7-C8 53° | 5.36
- 4: C1-O2-C3-S4 -63°; O2-C3-S4-H12 -53°; O2-C3-C5-Br6 -47°; O2-C3-O7-C8 61° | 5.62
- 5: C1-O2-C3-S4 65°; O2-C3-S4-H12 -126°; O2-C3-C5-Br6 48°; O2-C3-O7-C8 -58° | 8.61

## COC(S)(CC(N)=O)OC

- 1: C1-O2-C3-S4 -68°; O2-C3-S4-H14 -69°; O2-C3-C5-C6 -71°; C3-C5-C6-N7 64°; C5-C6-N7-H17 -20°; hydrogen bond N7-H···O2 2.12 Å | 0.00
- 2: C1-O2-C3-S4 60°; O2-C3-S4-H14 62°; O2-C3-C5-C6 -69°; C3-C5-C6-N7 43°; C5-C6-N7-H17 174°; hydrogen bond N7-H···O2 2.08 Å | 3.08
- 3: C1-O2-C3-S4 -61°; O2-C3-S4-H14 105°; O2-C3-C5-C6 -160°; C3-C5-C6-N7 -71°; C5-C6-N7-H17 172° | 3.69
- 4: C1-O2-C3-S4 66°; O2-C3-S4-H14 -73°; O2-C3-C5-C6 -44°; C3-C5-C6-N7 -66°; C5-C6-N7-H17 19°; hydrogen bond N7-H···O9 2.17 Å | 5.61
- 5: C1-O2-C3-S4 180°; O2-C3-S4-H14 33°; O2-C3-C5-C6 55°; C3-C5-C6-N7 -34°; C5-C6-N7-H17 22°; hydrogen bond N7-H···O2 2.06 Å | 6.15

## COC(S)(CO)OC

- 1: C1-O2-C3-S4 -65°; O2-C3-S4-H12 116°; O2-C3-C5-O6 -174°; C3-C5-O6-H15 -52°; O2-C3-O7-C8 67° | 0.00
- 2: C1-O2-C3-S4 -65°; O2-C3-S4-H12 -81°; O2-C3-C5-O6 56°; C3-C5-O6-H15 -53°; O2-C3-O7-C8 169° | 1.29
- 3: C1-O2-C3-S4 -64°; O2-C3-S4-H12 107°; O2-C3-C5-O6 -45°; C3-C5-O6-H15 49°; O2-C3-O7-C8 62° | 3.78
- 4: C1-O2-C3-S4 74°; O2-C3-S4-H12 27°; O2-C3-C5-O6 -57°; C3-C5-O6-H15 -47°; O2-C3-O7-C8 -54° | 4.13
- 5: C1-O2-C3-S4 -71°; O2-C3-S4-H12 -53°; O2-C3-C5-O6 169°; C3-C5-O6-H15 -50°; O2-C3-O7-C8 173° | 5.95

## COC(S)(COC(C)=O)OC

- 1: C1-O2-C3-S4 -63°; O2-C3-S4-H15 -54°; O2-C3-C5-O6 -48°; C3-C5-O6-C7 101°; C5-O6-C7-C8 -174° | 0.00
- 2: C1-O2-C3-S4 -60°; O2-C3-S4-H15 -60°; O2-C3-C5-O6 67°; C3-C5-O6-C7 -178°; C5-O6-C7-C8 -180° | 0.23
- 3: C1-O2-C3-S4 61°; O2-C3-S4-H15 65°; O2-C3-C5-O6 -61°; C3-C5-O6-C7 107°; C5-O6-C7-C8 -174° | 0.43
- 4: C1-O2-C3-S4 -175°; O2-C3-S4-H15 46°; O2-C3-C5-O6 -55°; C3-C5-O6-C7 178°; C5-O6-C7-C8 178° | 0.98
- 5: C1-O2-C3-S4 -74°; O2-C3-S4-H15 179°; O2-C3-C5-O6 54°; C3-C5-O6-C7 106°; C5-O6-C7-C8 -174° | 1.90